**Computed bond dissociation enthalpy by substituent (gas phase, 298.15 K, ±0.5 kcal/mol)**

substituent	molecule	product	bond dissociation enthalpy (kcal/mol)
bromo	O=C1CCCCC1Br	O=C1CCC[CH]C1Br + [H]	95.1
tert-butyl	CC(C)(C)C1CCCCC1=O	CC(C)(C)C1[CH]CCCC1=O + [H]	97.9
acetyl	CC(=O)C1CCCCC1=O	CC(=O)C1[CH]CCCC1=O + [H]	98.4
phenyl	O=C1CCCCC1c1ccccc1	O=C1CCC[CH]C1c1ccccc1 + [H]	98.6
ethyl	CCC1CCCCC1=O	CCC1[CH]CCCC1=O + [H]	98.8
formyl	O=CC1CCCCC1=O	O=CC1[CH]CCCC1=O + [H]	99.0
vinyl	C=CC1CCCCC1=O	C=CC1[CH]CCCC1=O + [H]	99.2
trifluoromethyl	O=C1CCCCC1C(F)(F)F	O=C1CCC[CH]C1C(F)(F)F + [H]	99.3
carbamoyl	NC(=O)C1CCCCC1=O	NC(=O)C1[CH]CCCC1=O + [H]	99.6
methylthio	CSC1CCCCC1=O	CSC1[CH]CCCC1=O + [H]	99.7
hydroxy	O=C1CCCCC1O	O=C1CCC[CH]C1O + [H]	99.9
cyano	N#CC1CCCCC1=O	N#CC1[CH]CCCC1=O + [H]	100.2

substituent	molecule	product	bond dissociation enthalpy (kcal/mol)
carbamoyl	CC(=O)c1ccc(C(N)=O)[nH]1	CC(=O)c1c[c]c(C(N)=O)[nH]1 + [H]	118.7
phenyl	CC(=O)c1ccc(-c2ccccc2)[nH]1	CC(=O)c1c[c]c(-c2ccccc2)[nH]1 + [H]	119.1
ethyl	CCc1ccc(C(C)=O)[nH]1	CCc1[c]cc(C(C)=O)[nH]1 + [H]	119.3
vinyl	C=Cc1ccc(C(C)=O)[nH]1	C=Cc1[c]cc(C(C)=O)[nH]1 + [H]	119.5
H	CC(=O)c1ccc[nH]1	CC(=O)c1c[c]c[nH]1 + [H]	119.5
formyl	CC(=O)c1ccc(C=O)[nH]1	CC(=O)c1c[c]c(C=O)[nH]1 + [H]	119.7
amino	CC(=O)c1ccc(N)[nH]1	CC(=O)c1c[c]c(N)[nH]1 + [H]	119.8
acetamido	CC(=O)Nc1ccc(C(C)=O)[nH]1	CC(=O)Nc1[c]cc(C(C)=O)[nH]1 + [H]	119.9
hydroxy	CC(=O)c1ccc(O)[nH]1	CC(=O)c1c[c]c(O)[nH]1 + [H]	120.1
carboxy	CC(=O)c1ccc(C(=O)O)[nH]1	CC(=O)c1c[c]c(C(=O)O)[nH]1 + [H]	120.3
methylsulfonyl	CC(=O)c1ccc(S(C)(=O)=O)[nH]1	CC(=O)c1c[c]c(S(C)(=O)=O)[nH]1 + [H]	120.7
nitro	CC(=O)c1ccc([N+](=O)[O-])[nH]1	CC(=O)c1c[c]c([N+](=O)[O-])[nH]1 + [H]	121.6

substituent	molecule	product	bond dissociation enthalpy (kcal/mol)
4-pyridyl	O=CC(COC(F)(F)F)c1ccncc1	O=C[C](COC(F)(F)F)c1ccncc1 + [H]	85.1
cyano	N#CC(C=O)COC(F)(F)F	N#C[C](C=O)COC(F)(F)F + [H]	86.3
2-hydroxyethyl	O=CC(CCO)COC(F)(F)F	O=C[C](CCO)COC(F)(F)F + [H]	88.6
cyclobutyl	O=CC(COC(F)(F)F)C1CCC1	O=C[C](COC(F)(F)F)C1CCC1 + [H]	88.9
aminomethyl	NCC(C=O)COC(F)(F)F	NC[C](C=O)COC(F)(F)F + [H]	90.7
cyanomethyl	N#CCC(C=O)COC(F)(F)F	N#CC[C](C=O)COC(F)(F)F + [H]	91.7
H	O=CCCOC(F)(F)F	O=C[CH]COC(F)(F)F + [H]	92.9